**Calculated conformers of CC(C)COC(=O)c1cccc(CN)c1 (gas phase, atoms numbered as in the SMILES, hydrogens last, machine-learned potential, ±0.1 kcal/mol)**

conformer: shape | relative energy (kcal/mol)
1: C1-C2-C4-O5 178°; C2-C4-O5-C6 -84°; C4-O5-C6-O7 -2°; O5-C6-C8-C9 -2°; C11-C12-C13-N14 -42° | 0.00
2: C1-C2-C4-O5 -63°; C2-C4-O5-C6 179°; C4-O5-C6-O7 -1°; O5-C6-C8-C9 -1°; C11-C12-C13-N14 -42° | 0.05
3: C1-C2-C4-O5 -62°; C2-C4-O5-C6 179°; C4-O5-C6-O7 0°; O5-C6-C8-C9 0°; C11-C12-C13-N14 -91° | 0.27
4: C1-C2-C4-O5 176°; C2-C4-O5-C6 179°; C4-O5-C6-O7 0°; O5-C6-C8-C9 -179°; C11-C12-C13-N14 90° | 0.32
5: C1-C2-C4-O5 -63°; C2-C4-O5-C6 180°; C4-O5-C6-O7 0°; O5-C6-C8-C9 -1°; C11-C12-C13-N14 -90° | 0.52